Enthalpies of homolysis, computed (isolated molecules, 298.15 K, ±0.6 kcal/mol)

Nc1cc2ccc(C(F)(F)F)cc2o1:

bond: radicals formed | enthalpy of homolysis (kcal/mol)
C-N: amino radical, [NH2] + FC(F)(F)c1ccc2c[c]oc2c1 | 114.0
C-C: Nc1cc2cc[c]cc2o1 + F[C](F)F | 111.9
C-F: Nc1cc2ccc([C](F)F)cc2o1 + fluorine atom, [F] | 119.5
N-H: [NH]c1cc2ccc(C(F)(F)F)cc2o1 + hydrogen atom, [H] | 81.7
C-H: Nc1[c]c2ccc(C(F)(F)F)cc2o1 + hydrogen atom, [H] | 121.2
C-H: Nc1cc2[c]cc(C(F)(F)F)cc2o1 + hydrogen atom, [H] | 114.0
C-H: Nc1cc2c[c]c(C(F)(F)F)cc2o1 + hydrogen atom, [H] | 114.4
C-H: Nc1cc2ccc(C(F)(F)F)[c]c2o1 + hydrogen atom, [H] | 116.4

Nc1cc2ccc(C=O)cc2o1:

C-N: amino radical, [NH2] + O=Cc1ccc2c[c]oc2c1 | 114.2
C-C: Nc1cc2cc[c]cc2o1 + formyl radical, [CH]=O | 101.4
N-H: [NH]c1cc2ccc(C=O)cc2o1 + hydrogen atom, [H] | 81.5
C-H: Nc1[c]c2ccc(C=O)cc2o1 + hydrogen atom, [H] | 121.2
C-H: Nc1cc2[c]cc(C=O)cc2o1 + hydrogen atom, [H] | 113.8
C-H: Nc1cc2c[c]c(C=O)cc2o1 + hydrogen atom, [H] | 113.7
C-H: Nc1cc2ccc([C]=O)cc2o1 + hydrogen atom, [H] | 91.0
C-H: Nc1cc2ccc(C=O)[c]c2o1 + hydrogen atom, [H] | 116.0

Nc1cc2ccc(Cc3ccccc3)cc2o1:

C-N: amino radical, [NH2] + [c]1cc2ccc(Cc3ccccc3)cc2o1 | 112.7
C-C: Nc1cc2cc[c]cc2o1 + benzyl radical, [CH2]c1ccccc1 | 90.9
C-C: [CH2]c1ccc2cc(N)oc2c1 + phenyl radical, [c]1ccccc1 | 89.3
N-H: [NH]c1cc2ccc(Cc3ccccc3)cc2o1 + hydrogen atom, [H] | 79.3
C-H: Nc1[c]c2ccc(Cc3ccccc3)cc2o1 + hydrogen atom, [H] | 120.8
C-H: Nc1cc2[c]cc(Cc3ccccc3)cc2o1 + hydrogen atom, [H] | 113.2
C-H: Nc1cc2c[c]c(Cc3ccccc3)cc2o1 + hydrogen atom, [H] | 112.9
C-H: Nc1cc2ccc([CH]c3ccccc3)cc2o1 + hydrogen atom, [H] | 81.9
C-H: Nc1cc2ccc(Cc3[c]cccc3)cc2o1 + hydrogen atom, [H] | 112.5
C-H: Nc1cc2ccc(Cc3c[c]ccc3)cc2o1 + hydrogen atom, [H] | 112.4
C-H: Nc1cc2ccc(Cc3cc[c]cc3)cc2o1 + hydrogen atom, [H] | 112.8
C-H: Nc1cc2ccc(Cc3ccccc3)[c]c2o1 + hydrogen atom, [H] | 114.9